Conformers of C[C@H](O)/C(=C(/N)c1nn[nH]n1)S(C)(=O)=O, computed (gas phase, atoms numbered as in the SMILES, hydrogens last, from a machine-learned potential, ±0.1 kcal/mol)

| conformer | shape | energy above the lowest (kcal/mol) |
| --- | --- | --- |
| 1 | C1-C2-O3-H20 -66°; C1-C2-C4-C5 -110°; C4-C5-N6-H21 26°; C4-C5-C7-N8 -157°; C2-C4-S12-C13 -105°; hydrogen bond O3-H···O15 1.98 Å; hydrogen bond N6-H···O14 1.98 Å | 0.00 |
| 2 | C1-C2-O3-H20 -65°; C1-C2-C4-C5 -112°; C4-C5-N6-H21 26°; C4-C5-C7-N8 31°; C2-C4-S12-C13 -105°; hydrogen bond O3-H···O15 2.00 Å; hydrogen bond N6-H···O14 1.97 Å | 0.42 |
| 3 | C1-C2-O3-H20 -62°; C1-C2-C4-C5 62°; C4-C5-N6-H21 14°; C4-C5-C7-N8 32°; C2-C4-S12-C13 -73°; hydrogen bond O3-H···N8 1.95 Å; hydrogen bond N6-H···O14 1.88 Å | 1.56 |
| 4 | C1-C2-O3-H20 160°; C1-C2-C4-C5 -144°; C4-C5-N6-H21 12°; C4-C5-C7-N8 -37°; C2-C4-S12-C13 59°; hydrogen bond O3-H···N8 2.19 Å; hydrogen bond N6-H···O14 1.86 Å | 1.66 |